**Computed reaction thermochemistry (gas phase, 298.15 K, ±2 kJ/mol)**

reaction: ΔH (kJ/mol) | ΔG (kJ/mol)
N#CC=CC1CCC1 + O (water) -> N#CCC(O)C1CCC1: -39 | 8
N#CC=CC=[N+]=[N-] + C=CC=C (1,3-butadiene) -> N#CC1CC=CCC1C=[N+]=[N-]: -131 | -70
N#CC=CN + O (water) -> N#CCC(N)O: -27 | 21